Heats of reaction, calculated (gas phase, 298.15 K, from a machine-learned potential, ±0.6 kcal/mol)

| reaction | reaction enthalpy (kcal/mol) |
| --- | --- |
| O=C(CCO)CC(F)F -> C=CC(=O)CC(F)F + water (O) | 10.1 |
| O=C(CCO)CC(F)F + methylamine (CN) -> CN=C(CCO)CC(F)F + water (O) | -0.1 |
| O=C(CO)CBr + chlorine (ClCl) -> O=C(CBr)C(O)Cl + hydrogen chloride (Cl) | -31.6 |
| O=C(CO)CBr + hydrogen cyanide (C#N) -> N#CC(O)(CO)CBr | -12.7 |
| O=C(CO)CCO + chlorine (ClCl) -> O=C(CO)CC(O)Cl + hydrogen chloride (Cl) | -33.6 |
| O=C(CO)CCO + hydrogen cyanide (C#N) -> N#CC(O)(CO)CCO | -11.7 |